Acidities (calculated, gas phase, 298.15 K, from a machine-learned potential, ±0.02 eV):

CSCS(=O)(=O)NCF:

ion formed,atom,deprotonation enthalpy (eV)
CSCS(=O)(=O)[N-]CF,N,14.580
CS[CH-]S(=O)(=O)NCF,C,15.374

CSCS(=O)(=O)NCN:

ion formed,atom,deprotonation enthalpy (eV)
CSCS(=O)(=O)[N-]CN,N,14.772
CS[CH-]S(=O)(=O)NCN,C,15.392

CSCS(=O)(=O)NCO:

ion formed,atom,deprotonation enthalpy (eV)
CSCS(=O)(=O)[N-]CO,N,14.719
CSCS(=O)(=O)NC[O-],O,15.117
CS[CH-]S(=O)(=O)NCO,C,15.181

CSCS(=O)(=O)NCOC(C)=O:

ion formed,atom,deprotonation enthalpy (eV)
CSCS(=O)(=O)[N-]COC(C)=O,N,14.679
CS[CH-]S(=O)(=O)NCOC(C)=O,C,15.329
[CH2-]C(=O)OCNS(=O)(=O)CSC,C,15.405

CSCS(=O)(=O)NCS:

ion formed,atom,deprotonation enthalpy (eV)
CSCS(=O)(=O)NC[S-],S,14.490
CSCS(=O)(=O)[N-]CS,N,14.635
CS[CH-]S(=O)(=O)NCS,C,15.226

CSCS(=O)(=O)NCS(C)(=O)=O:

ion formed,atom,deprotonation enthalpy (eV)
CSCS(=O)(=O)[N-]CS(C)(=O)=O,N,14.207
CS[CH-]S(=O)(=O)NCS(C)(=O)=O,C,14.969
[CH2-]S(=O)(=O)CNS(=O)(=O)CSC,C,15.180
CSCS(=O)(=O)N[CH-]S(C)(=O)=O,C,15.275

CSCS(=O)(=O)NCc1ccccc1:

ion formed,atom,deprotonation enthalpy (eV)
CSCS(=O)(=O)[N-]Cc1ccccc1,N,14.745
CS[CH-]S(=O)(=O)NCc1ccccc1,C,15.323

N#CCNS(=O)(=O)CC#N:

ion formed,atom,deprotonation enthalpy (eV)
N#CC[N-]S(=O)(=O)CC#N,N,13.923
N#C[CH-]S(=O)(=O)NCC#N,C,14.232
N#C[CH-]NS(=O)(=O)CC#N,C,14.892